Calculated bond dissociation enthalpies (gas phase, 298.15 K, ±0.4 kcal/mol):

C#CCCCCl

bond,radicals formed,bond dissociation enthalpy (kcal/mol)
C-C,[C]#C + [CH2]CCCl,125.8
C-C,C#C[CH2] + [CH2]CCl,78.9
C-C,C#CC[CH2] + [CH2]Cl,90.0
C-Cl,C#CCC[CH2] + [Cl],85.5
C-H,[C]#CCCCCl + [H],133.2
C-H,C#C[CH]CCCl + [H],90.0
C-H,C#CC[CH]CCl + [H],99.5
C-H,C#CCC[CH]Cl + [H],98.2

C#CCCCF

bond,radicals formed,bond dissociation enthalpy (kcal/mol)
C-C,[C]#C + [CH2]CCF,125.5
C-C,C#C[CH2] + [CH2]CF,79.9
C-C,C#CC[CH2] + [CH2]F,93.2
C-F,C#CCC[CH2] + [F],113.5
C-H,[C]#CCCCF + [H],133.2
C-H,C#C[CH]CCF + [H],89.7
C-H,C#CC[CH]CF + [H],101.6
C-H,C#CCC[CH]F + [H],100.1

C#CCCCN(C)C

bond,radicals formed,bond dissociation enthalpy (kcal/mol)
C-C,[C]#C + [CH2]CCN(C)C,125.6
C-C,C#C[CH2] + [CH2]CN(C)C,78.8
C-C,C#CC[CH2] + [CH2]N(C)C,82.3
C-N,C#CCC[CH2] + C[N]C,79.8
C-N,C#CCCC[N]C + [CH3],77.6
C-H,[C]#CCCCN(C)C + [H],133.0
C-H,C#C[CH]CCN(C)C + [H],89.3
C-H,C#CC[CH]CN(C)C + [H],99.6
C-H,C#CCC[CH]N(C)C + [H],92.2
C-H,C#CCCCN([CH2])C + [H],92.2

C#CCCCOC

bond,radicals formed,bond dissociation enthalpy (kcal/mol)
C-C,[C]#C + [CH2]CCOC,125.9
C-C,C#C[CH2] + [CH2]COC,80.0
C-C,C#CC[CH2] + [CH2]OC,88.1
C-O,C#CCC[CH2] + C[O],86.6
C-O,C#CCCC[O] + [CH3],83.9
C-H,[C]#CCCCOC + [H],133.0
C-H,C#C[CH]CCOC + [H],89.6
C-H,C#CC[CH]COC + [H],101.4
C-H,C#CCC[CH]OC + [H],95.4
C-H,C#CCCCO[CH2] + [H],96.2

C#CCCCS(C)=O

bond,radicals formed,bond dissociation enthalpy (kcal/mol)
C-C,[C]#C + [CH2]CCS(C)=O,125.7
C-C,C#C[CH2] + [CH2]CS(C)=O,77.8
C-C,C#CC[CH2] + [CH2]S(C)=O,91.2
C-S,C#CCC[CH2] + C[S]=O,55.0
C-S,C#CCCC[S]=O + [CH3],54.4
C-H,[C]#CCCCS(C)=O + [H],133.1
C-H,C#C[CH]CCS(C)=O + [H],89.5
C-H,C#CC[CH]CS(C)=O + [H],98.1
C-H,C#CCC[CH]S(C)=O + [H],98.4
C-H,C#CCCCS([CH2])=O + [H],101.3

C#CCCF

bond,radicals formed,bond dissociation enthalpy (kcal/mol)
C-C,[C]#C + [CH2]CF,125.5
C-C,C#C[CH2] + [CH2]F,80.7
C-F,C#CC[CH2] + [F],113.4
C-H,[C]#CCCF + [H],133.5
C-H,C#C[CH]CF + [H],90.6
C-H,C#CC[CH]F + [H],100.6

C#CCCN[N+](=O)[O-]

bond,radicals formed,bond dissociation enthalpy (kcal/mol)
C-C,[C]#C + [CH2]CN[N+](=O)[O-],126.7
C-C,C#C[CH2] + [CH2]N[N+](=O)[O-],74.0
C-N,C#CC[CH2] + [NH][N+](=O)[O-],92.7
C-H,[C]#CCCN[N+](=O)[O-] + [H],133.5
C-H,C#C[CH]CN[N+](=O)[O-] + [H],90.9
C-H,C#CC[CH]N[N+](=O)[O-] + [H],95.2
N-H,C#CCC[N][N+](=O)[O-] + [H],101.9
N-N,C#CCC[NH] + O=[N+][O-],51.2

C#CCCO

bond,radicals formed,bond dissociation enthalpy (kcal/mol)
C-C,[C]#C + [CH2]CO,126.3
C-C,C#C[CH2] + [CH2]O,76.7
C-O,C#CC[CH2] + [OH],96.0
C-H,[C]#CCCO + [H],133.1
C-H,C#C[CH]CO + [H],90.7
C-H,C#CC[CH]O + [H],95.8
O-H,C#CCC[O] + [H],105.9